Tautomers, computed (gas phase, 298.15 K, machine-learned potential, ±1.4 kJ/mol):

{"tautomer_a": "COCCC=N", "tautomer_b": "COCC=CN", "delta_h_a_to_b_kj_per_mol": 3, "delta_g_a_to_b_kj_per_mol": 5}
{"tautomer_a": "CP(C)CC=N", "tautomer_b": "CP(C)C=CN", "delta_h_a_to_b_kj_per_mol": -2, "delta_g_a_to_b_kj_per_mol": -1}
{"tautomer_a": "N=CC=C(N)O", "tautomer_b": "NC=CC(N)=O", "delta_h_a_to_b_kj_per_mol": -51, "delta_g_a_to_b_kj_per_mol": -57}
{"tautomer_a": "N=CCC(=N)O", "tautomer_b": "NC=CC(N)=O", "delta_h_a_to_b_kj_per_mol": -82, "delta_g_a_to_b_kj_per_mol": -84}
{"tautomer_a": "N=CCC(N)=O", "tautomer_b": "NC=CC(N)=O", "delta_h_a_to_b_kj_per_mol": -27, "delta_g_a_to_b_kj_per_mol": -28}
{"tautomer_a": "N=C(O)C=CN", "tautomer_b": "NC=CC(N)=O", "delta_h_a_to_b_kj_per_mol": -60, "delta_g_a_to_b_kj_per_mol": -62}
{"tautomer_a": "N=CCC1CCC1", "tautomer_b": "NC=CC1CCC1", "delta_h_a_to_b_kj_per_mol": 7, "delta_g_a_to_b_kj_per_mol": 6}
{"tautomer_a": "N=CCCl", "tautomer_b": "NC=CCl", "delta_h_a_to_b_kj_per_mol": -5, "delta_g_a_to_b_kj_per_mol": -5}
{"tautomer_a": "N=CCF", "tautomer_b": "NC=CF", "delta_h_a_to_b_kj_per_mol": 2, "delta_g_a_to_b_kj_per_mol": 2}
{"tautomer_a": "N=CCc1cccs1", "tautomer_b": "NC=Cc1cccs1", "delta_h_a_to_b_kj_per_mol": -13, "delta_g_a_to_b_kj_per_mol": -12}
{"tautomer_a": "C=CN(C)CC(=C)O", "tautomer_b": "C=CN(C)CC(C)=O", "delta_h_a_to_b_kj_per_mol": -39, "delta_g_a_to_b_kj_per_mol": -42}
{"tautomer_a": "C=CN(C)C=C(C)O", "tautomer_b": "C=CN(C)CC(C)=O", "delta_h_a_to_b_kj_per_mol": -26, "delta_g_a_to_b_kj_per_mol": -27}
{"tautomer_a": "C=CN(C)CC=C(C)O", "tautomer_b": "C=CN(C)CCC(C)=O", "delta_h_a_to_b_kj_per_mol": -28, "delta_g_a_to_b_kj_per_mol": -33}
{"tautomer_a": "C=CN(C)CCC(=C)O", "tautomer_b": "C=CN(C)CCC(C)=O", "delta_h_a_to_b_kj_per_mol": -44, "delta_g_a_to_b_kj_per_mol": -49}
{"tautomer_a": "C=CN(C)C=[N+]([O-])O", "tautomer_b": "C=CN(C)C[N+](=O)[O-]", "delta_h_a_to_b_kj_per_mol": -53, "delta_g_a_to_b_kj_per_mol": -51}
{"tautomer_a": "CN(C)C=C=[N+]([O-])O", "tautomer_b": "CN(C)C=C[N+](=O)[O-]", "delta_h_a_to_b_kj_per_mol": -172, "delta_g_a_to_b_kj_per_mol": -168}
{"tautomer_a": "CN(CBr)CC=N", "tautomer_b": "CN(C=CN)CBr", "delta_h_a_to_b_kj_per_mol": -4, "delta_g_a_to_b_kj_per_mol": -5}